Electron affinities of radicals, computed (gas phase, 298.15 K, machine-learned potential, ±0.5 kcal/mol)

| radical | anion | electron affinity (kcal/mol) |
| --- | --- | --- |
| C=CC1=NC(C(C)(C)C)=C[N]1 | C=Cc1nc(C(C)(C)C)c[n-]1 | 56.9 |